Reaction enthalpies from bond strengths, computed (isolated molecules, 298.15 K, bond dissociation enthalpies in kcal/mol, ±0.6 kcal/mol)

Cc1ccc(C(O)C=CC(=O)C2CCC2)cc1 + C → CC + O=C(C=CC(O)c1ccccc1)C1CCC1; broken C-C in Cc1ccc(C(O)C=CC(=O)C2CCC2)cc1 103.7, C-H in C 104.7; formed C-C in CC 90.0, C-H in O=C(C=CC(O)c1ccccc1)C1CCC1 113.0; ΔH 208.4 - 203.0 = 5.4 kcal/mol

O=[N+]([O-])c1cc(Cl)on1 + [H][H] → O=[NH+][O-] + Clc1ccno1; broken N-C in O=[N+]([O-])c1cc(Cl)on1 67.6, H-H in [H][H] 104.1; formed N-H in O=[NH+][O-] 70.4, C-H in Clc1ccno1 116.7; ΔH 171.7 - 187.1 = -15.4 kcal/mol